A distorted molecule: calculated positions (Å), displacements from the relaxed shape (Å), forces (kcal/mol/Å, ±0.2) and work on the way back, half of force times distance (kcal/mol); atoms in the order of the SMILES, hydrogens last

C=CO[C@H](F)/C=C/COC

{"atoms": ["C", "C", "O", "C", "F", "C", "C", "C", "O", "C", "H", "H", "H", "H", "H", "H", "H", "H", "H", "H", "H"],
 "positions": [[1.413, -2.528, 2.625], [0.771, -1.543, 3.229], [0.449, -0.482, 2.453], [0.518, -0.643, 0.842], [1.957, -0.701, 0.666], [0.019, 0.439, 0.43], [-0.921, 0.326, -0.727], [-1.473, 1.382, -1.36], [-1.42, 1.444, -2.939], [-0.101, 1.722, -2.969], [1.643, -2.918, 1.901], [1.343, -3.588, 3.465], [0.284, -1.424, 4.152], [0.203, -1.608, 0.721], [0.334, 1.705, 0.662], [-1.316, -0.748, -1.002], [-2.686, 1.499, -1.2], [-1.185, 2.474, -1.188], [0.268, 2.707, -2.799], [-0.061, 1.68, -4.257], [0.534, 0.791, -2.775]],
 "displacements": [[0.148, 0.202, -0.142], [0.08, 0.049, 0.086], [0.024, 0.016, 0.091], [-0.053, 0.014, -0.153], [0.035, 0.004, -0.019], [0.06, -0.07, 0.123], [0.038, -0.044, -0.082], [0.13, -0.133, 0.003], [0.036, 0.027, -0.174], [0.031, 0.037, 0.211], [-0.003, -0.016, 0.127], [-0.035, -0.079, -0.038], [-0.075, -0.014, -0.002], [0.061, 0.0, 0.051], [0.026, 0.22, 0.036], [-0.038, -0.125, -0.054], [-0.008, -0.013, -0.02], [0.009, 0.01, -0.189], [0.101, 0.01, 0.093], [0.056, 0.078, 0.006], [-0.047, -0.184, -0.02]],
 "forces": [[-111.5, 13.0, 431.7], [4.3, 10.6, -94.3], [-17.9, 36.9, -46.5], [183.9, -139.7, 209.8], [-32.2, 2.6, -10.4], [-168.0, 283.6, -205.7], [92.2, -119.0, 128.0], [-164.2, 158.0, -86.1], [-30.1, -16.1, 116.5], [61.5, -61.2, -195.9], [103.1, -128.3, -327.8], [12.2, 70.9, -49.6], [4.0, -10.4, 30.4], [-30.9, -48.4, -23.6], [-14.9, -105.4, -7.4], [23.9, 50.0, 10.9], [61.8, -19.0, -2.4], [6.7, -41.5, 17.1], [3.0, 13.5, 25.9], [21.6, 9.4, 66.3], [-8.7, 40.5, 13.0]],
 "work": [[37.6], [3.6], [2.0], [21.9], [0.5], [27.6], [0.9], [21.3], [10.9], [20.8], [19.9], [2.1], [0.1], [1.5], [11.9], [3.9], [0.1], [1.8], [-1.4], [-1.2], [3.7]]}

Sum of the work: 189.6 kcal/mol. Energy above the relaxed shape: 205.2 kcal/mol